Bond dissociation enthalpy by substituent (computed, gas phase, 298.15 K, ±0.02 eV)

substituent: molecule, product, bond dissociation enthalpy (eV)
tert-butyl: CC(C)(C)CC(Cl)CO, CC(C)(C)C[CH]CO + [Cl], 3.679
cyano: N#CCC(Cl)CO, N#CC[CH]CO + [Cl], 3.726
H: CC(Cl)CO, C[CH]CO + [Cl], 3.767
hydroxy: OCC(Cl)CO, OC[CH]CO + [Cl], 3.768
propynyl: CC#CCC(Cl)CO, CC#CC[CH]CO + [Cl], 3.772
4-fluorophenyl: OCC(Cl)Cc1ccc(F)cc1, OC[CH]Cc1ccc(F)cc1 + [Cl], 3.777

tert-butyl: CC(C)(C)C(N)C(=O)NCC(=O)O, CC(C)(C)C(N)[C]=O + [NH]CC(=O)O, 4.222
fluoro: NC(F)C(=O)NCC(=O)O, NC(F)[C]=O + [NH]CC(=O)O, 4.240
H: NCC(=O)NCC(=O)O, NC[C]=O + [NH]CC(=O)O, 4.243
methylthio: CSC(N)C(=O)NCC(=O)O, CSC(N)[C]=O + [NH]CC(=O)O, 4.244
vinyl: C=CC(N)C(=O)NCC(=O)O, C=CC(N)[C]=O + [NH]CC(=O)O, 4.256
methyl: CC(N)C(=O)NCC(=O)O, CC(N)[C]=O + [NH]CC(=O)O, 4.263
ethyl: CCC(N)C(=O)NCC(=O)O, CCC(N)[C]=O + [NH]CC(=O)O, 4.270
isopropyl: CC(C)C(N)C(=O)NCC(=O)O, CC(C)C(N)[C]=O + [NH]CC(=O)O, 4.270
ethynyl: C#CC(N)C(=O)NCC(=O)O, C#CC(N)[C]=O + [NH]CC(=O)O, 4.280
methoxy: COC(N)C(=O)NCC(=O)O, COC(N)[C]=O + [NH]CC(=O)O, 4.280
benzyl: NC(Cc1ccccc1)C(=O)NCC(=O)O, NC([C]=O)Cc1ccccc1 + [NH]CC(=O)O, 4.284
cyclopropyl: NC(C(=O)NCC(=O)O)C1CC1, NC([C]=O)C1CC1 + [NH]CC(=O)O, 4.284
methoxymethyl: COCC(N)C(=O)NCC(=O)O, COCC(N)[C]=O + [NH]CC(=O)O, 4.300
phenyl: NC(C(=O)NCC(=O)O)c1ccccc1, NC([C]=O)c1ccccc1 + [NH]CC(=O)O, 4.300
hydroxymethyl: NC(CO)C(=O)NCC(=O)O, NC([C]=O)CO + [NH]CC(=O)O, 4.302
methoxycarbonyl: COC(=O)C(N)C(=O)NCC(=O)O, COC(=O)C(N)[C]=O + [NH]CC(=O)O, 4.305
trifluoromethyl: NC(C(=O)NCC(=O)O)C(F)(F)F, NC([C]=O)C(F)(F)F + [NH]CC(=O)O, 4.306
2-oxopropyl: CC(=O)CC(N)C(=O)NCC(=O)O, CC(=O)CC(N)[C]=O + [NH]CC(=O)O, 4.310
amino: NC(N)C(=O)NCC(=O)O, NC(N)[C]=O + [NH]CC(=O)O, 4.313
mercapto: NC(S)C(=O)NCC(=O)O, NC(S)[C]=O + [NH]CC(=O)O, 4.315
4-pyridyl: NC(C(=O)NCC(=O)O)c1ccncc1, NC([C]=O)c1ccncc1 + [NH]CC(=O)O, 4.323
aminomethyl: NCC(N)C(=O)NCC(=O)O, NCC(N)[C]=O + [NH]CC(=O)O, 4.332
chloro: NC(Cl)C(=O)NCC(=O)O, NC(Cl)[C]=O + [NH]CC(=O)O, 4.335
bromo: NC(Br)C(=O)NCC(=O)O, NC(Br)[C]=O + [NH]CC(=O)O, 4.346
cyano: N#CC(N)C(=O)NCC(=O)O, N#CC(N)[C]=O + [NH]CC(=O)O, 4.348
dimethylamino: CN(C)C(N)C(=O)NCC(=O)O, CN(C)C(N)[C]=O + [NH]CC(=O)O, 4.353
chloromethyl: NC(CCl)C(=O)NCC(=O)O, NC([C]=O)CCl + [NH]CC(=O)O, 4.359
nitro: NC(C(=O)NCC(=O)O)[N+](=O)[O-], NC([C]=O)[N+](=O)[O-] + [NH]CC(=O)O, 4.369
acetoxy: CC(=O)OC(N)C(=O)NCC(=O)O, CC(=O)OC(N)[C]=O + [NH]CC(=O)O, 4.385
formyl: NC(C=O)C(=O)NCC(=O)O, NC([C]=O)C=O + [NH]CC(=O)O, 4.400
acetyl: CC(=O)C(N)C(=O)NCC(=O)O, CC(=O)C(N)[C]=O + [NH]CC(=O)O, 4.428
hydroxy: NC(O)C(=O)NCC(=O)O, NC(O)[C]=O + [NH]CC(=O)O, 4.461
carboxy: NC(C(=O)O)C(=O)NCC(=O)O, NC([C]=O)C(=O)O + [NH]CC(=O)O, 4.474
acetamido: CC(=O)NC(N)C(=O)NCC(=O)O, CC(=O)NC(N)[C]=O + [NH]CC(=O)O, 4.482
carbamoyl: NC(=O)C(N)C(=O)NCC(=O)O, NC(=O)C(N)[C]=O + [NH]CC(=O)O, 4.509
methylsulfonyl: CS(=O)(=O)C(N)C(=O)NCC(=O)O, CS(=O)(=O)C(N)[C]=O + [NH]CC(=O)O, 4.526

vinyl: C=CC(C)COC(C)=O, C=C[CH]C + [CH2]OC(C)=O, 3.205
phenyl: CC(=O)OCC(C)c1ccccc1, [CH2]OC(C)=O + C[CH]c1ccccc1, 3.328
ethynyl: C#CC(C)COC(C)=O, C#C[CH]C + [CH2]OC(C)=O, 3.353
formyl: CC(=O)OCC(C)C=O, [CH2]OC(C)=O + C[CH]C=O, 3.392
acetyl: CC(=O)OCC(C)C(C)=O, [CH2]OC(C)=O + C[CH]C(C)=O, 3.472
dimethylamino: CC(=O)OCC(C)N(C)C, [CH2]OC(C)=O + C[CH]N(C)C, 3.472
azidocarbonyl: CC(=O)OCC(C)C(=O)N=[N+]=[N-], [CH2]OC(C)=O + C[CH]C(=O)N=[N+]=[N-], 3.491
cyano: CC(=O)OCC(C)C#N, [CH2]OC(C)=O + C[CH]C#N, 3.493
carboxy: CC(=O)OCC(C)C(=O)O, [CH2]OC(C)=O + C[CH]C(=O)O, 3.533
peroxycarboxy: CC(=O)OCC(C)C(=O)OO, [CH2]OC(C)=O + C[CH]C(=O)OO, 3.550
methoxycarbonyl: COC(=O)C(C)COC(C)=O, C[CH]C(=O)OC + [CH2]OC(C)=O, 3.562
methylthio: CSC(C)COC(C)=O, C[CH]SC + [CH2]OC(C)=O, 3.592
amino: CC(=O)OCC(C)N, [CH2]OC(C)=O + C[CH]N, 3.619
carbamoyl: CC(=O)OCC(C)C(N)=O, [CH2]OC(C)=O + C[CH]C(N)=O, 3.624
mercapto: CC(=O)OCC(C)S, [CH2]OC(C)=O + C[CH]S, 3.629
nitroamino: CC(=O)OCC(C)N[N+](=O)[O-], [CH2]OC(C)=O + C[CH]N[N+](=O)[O-], 3.667
acetamido: CC(=O)NC(C)COC(C)=O, C[CH]NC(C)=O + [CH2]OC(C)=O, 3.690
methoxy: COC(C)COC(C)=O, C[CH]OC + [CH2]OC(C)=O, 3.695
nitro: CC(=O)OCC(C)[N+](=O)[O-], [CH2]OC(C)=O + C[CH][N+](=O)[O-], 3.730
tert-butyl: CC(=O)OCC(C)C(C)(C)C, [CH2]OC(C)=O + C[CH]C(C)(C)C, 3.753
dimethylphosphoryl: CC(=O)OCC(C)P(C)(C)=O, [CH2]OC(C)=O + C[CH]P(C)(C)=O, 3.775
cyclopropyl: CC(=O)OCC(C)C1CC1, [CH2]OC(C)=O + C[CH]C1CC1, 3.777
isopropyl: CC(=O)OCC(C)C(C)C, [CH2]OC(C)=O + C[CH]C(C)C, 3.779
hydroxy: CC(=O)OCC(C)O, [CH2]OC(C)=O + C[CH]O, 3.782
chloro: CC(=O)OCC(C)Cl, [CH2]OC(C)=O + C[CH]Cl, 3.783
ethyl: CCC(C)COC(C)=O, C[CH]CC + [CH2]OC(C)=O, 3.810
methyl: CC(=O)OCC(C)C, [CH2]OC(C)=O + C[CH]C, 3.826
bromo: CC(=O)OCC(C)Br, [CH2]OC(C)=O + C[CH]Br, 3.832
trifluoromethyl: CC(=O)OCC(C)C(F)(F)F, [CH2]OC(C)=O + C[CH]C(F)(F)F, 3.855
H: CCCOC(C)=O, [CH2]C + [CH2]OC(C)=O, 3.865
benzyl: CC(=O)OCC(C)Cc1ccccc1, [CH2]OC(C)=O + C[CH]Cc1ccccc1, 3.870
acetoxy: CC(=O)OCC(C)OC(C)=O, [CH2]OC(C)=O + C[CH]OC(C)=O, 3.876
methylsulfonyl: CC(=O)OCC(C)S(C)(=O)=O, [CH2]OC(C)=O + C[CH]S(C)(=O)=O, 3.884
fluoro: CC(=O)OCC(C)F, [CH2]OC(C)=O + C[CH]F, 3.909
aminomethyl: CC(=O)OCC(C)CN, [CH2]OC(C)=O + C[CH]CN, 3.910
hydroxymethyl: CC(=O)OCC(C)CO, [CH2]OC(C)=O + C[CH]CO, 3.973